**Calculated conformers (gas phase, atoms numbered as in the SMILES, hydrogens last, machine-learned potential, ±0.4 kJ/mol)**

**C=C[C@@H]1CC[C@@H](CC)CC1**

| conformer | shape | ΔE (kJ/mol) |
| --- | --- | --- |
| 1 | C1-C2-C3-C4 -120°; C5-C6-C7-C8 -174°; C2 on C3 equatorial; C7 on C6 equatorial | 0.0 |
| 2 | C1-C2-C3-C4 3°; C5-C6-C7-C8 -62°; C2 on C3 equatorial; C7 on C6 equatorial | 1.5 |
| 3 | C1-C2-C3-C4 -122°; C5-C6-C7-C8 -178° | 26.5 |
| 4 | C1-C2-C3-C4 -2°; C5-C6-C7-C8 -58° | 28.1 |
| 5 | C1-C2-C3-C4 -121°; C5-C6-C7-C8 -178° | 30.6 |

**C=C[C@@H]1CC[C@@H](CO)CC1**

| conformer | shape | ΔE (kJ/mol) |
| --- | --- | --- |
| 1 | C1-C2-C3-C4 -119°; C5-C6-C7-O8 -62°; C6-C7-O8-H22 180°; C2 on C3 equatorial; C7 on C6 equatorial | 0.0 |
| 2 | C1-C2-C3-C4 -119°; C5-C6-C7-O8 -64°; C6-C7-O8-H22 69°; C2 on C3 equatorial; C7 on C6 equatorial | 0.3 |
| 3 | C1-C2-C3-C4 -118°; C5-C6-C7-O8 62°; C6-C7-O8-H22 180°; C2 on C3 equatorial; C7 on C6 equatorial | 1.5 |
| 4 | C1-C2-C3-C4 122°; C5-C6-C7-O8 -62°; C6-C7-O8-H22 179°; C2 on C3 equatorial; C7 on C6 equatorial | 1.5 |
| 5 | C1-C2-C3-C4 -119°; C5-C6-C7-O8 64°; C6-C7-O8-H22 -70°; C2 on C3 equatorial; C7 on C6 equatorial | 1.8 |

**C=C[C@@H]1CC[C@H]([Si](C)(C)C)CC1**

| conformer | shape | ΔE (kJ/mol) |
| --- | --- | --- |
| 1 | C1-C2-C3-C4 -118°; C5-C6-Si7-C8 57°; C2 on C3 axial; Si7 on C6 equatorial | 0.0 |
| 2 | C1-C2-C3-C4 -10°; C5-C6-Si7-C8 -62°; C2 on C3 axial; Si7 on C6 equatorial | 0.2 |
| 3 | C1-C2-C3-C4 -116°; C5-C6-Si7-C8 -55° | 16.7 |
| 4 | C1-C2-C3-C4 -113°; C5-C6-Si7-C8 65° | 19.1 |
| 5 | C1-C2-C3-C4 4°; C5-C6-Si7-C8 173° | 19.2 |

**C=C[C@@H]1CC[C@@H]([Si](C)(C)C)CC1**

| conformer | shape | ΔE (kJ/mol) |
| --- | --- | --- |
| 1 | C1-C2-C3-C4 -119°; C5-C6-Si7-C8 -177°; C2 on C3 equatorial; Si7 on C6 equatorial | 0.0 |
| 2 | C1-C2-C3-C4 3°; C5-C6-Si7-C8 -57°; C2 on C3 equatorial; Si7 on C6 equatorial | 1.4 |
| 3 | C1-C2-C3-C4 -115°; C5-C6-Si7-C8 69° | 26.5 |
| 4 | C1-C2-C3-C4 -2°; C5-C6-Si7-C8 -170° | 28.1 |